## Vibrations (calculated, gas phase, harmonic)

### C=CC(=N)COc1ccccc1, C10H11NO

Harmonic vibrations (cm^-1): 39, 45, 80, 141, 197, 221, 276, 319, 404, 420, 431, 514, 528, 552, 607, 634, 679, 703, 765, 802, 833, 840, 903, 935, 949, 979, 982, 998, 1016, 1030, 1045, 1068, 1105, 1114, 1162, 1171, 1196, 1256, 1300, 1307, 1337, 1358, 1361, 1433, 1464, 1490, 1497, 1533, 1639, 1651, 1651, 1695, 3039, 3099, 3157, 3186, 3187, 3193, 3205, 3212, 3216, 3247, 3441
Zero-point energy: 5.135 eV
Entropy at 298.15 K (vibrations below 60 cm^-1 counted as 60): 429.7 J/(mol K)
Rotational constants (GHz): 2.309, 0.500, 0.469

### C=CC(C)=N, C4H7N

Harmonic vibrations (cm^-1): 147, 177, 287, 419, 484, 536, 687, 792, 914, 949, 969, 1030, 1075, 1075, 1163, 1306, 1388, 1424, 1459, 1485, 1497, 1648, 1690, 3043, 3114, 3137, 3158, 3188, 3248, 3448
Zero-point energy: 2.786 eV
Entropy at 298.15 K (vibrations below 60 cm^-1 counted as 60): 310.1 J/(mol K)
Rotational constants (GHz): 8.877, 4.282, 2.941

### C=CCC(=N)C(=O)O, C5H7NO2

Harmonic vibrations (cm^-1): 56, 70, 101, 193, 292, 380, 389, 429, 543, 584, 697, 727, 751, 850, 907, 952, 956, 975, 1024, 1048, 1137, 1192, 1247, 1303, 1329, 1392, 1448, 1456, 1474, 1693, 1698, 1835, 3051, 3098, 3145, 3156, 3241, 3453, 3612
Zero-point energy: 3.216 eV
Entropy at 298.15 K (vibrations below 60 cm^-1 counted as 60): 377.0 J/(mol K)
Rotational constants (GHz): 4.917, 1.163, 0.979